# Torsional energies (computed, gas phase, the rest relaxed at each angle, atoms numbered as in the SMILES, hydrogens last, ±0.1 kcal/mol)

## C[Si](C)(C)c1cnco1

C1-Si2-C5-C6 angle (degrees)  relative energy (kcal/mol)
0                             0.0
60                            1.1
120                           0.0
180                           1.1
240                           0.0
300                           1.1

## COc1cc(=O)c2ccccc2o1

C1-O2-C3-C4 angle (degrees)  relative energy (kcal/mol)
0                            0.0
60                           4.4
120                          3.3
180                          1.7
240                          3.3
300                          4.4